Calculated reaction enthalpies from bond strengths (isolated molecules, 298.15 K, bond dissociation enthalpies in kcal/mol, ±0.6 kcal/mol):

FC(F)(F)c1ccc(CC=S)cc1 + S → FC(F)(F)c1ccc(CS)cc1 + C=S
Broken: C-C in FC(F)(F)c1ccc(CC=S)cc1 72.3, S-H in S 90.9
Formed: C-S in FC(F)(F)c1ccc(CS)cc1 62.1, C-H in C=S 92.0
ΔH = 163.2 - 154.1 = 9.1 kcal/mol